**Bond strengths of CC(=O)Oc1nc(C=O)c[nH]1 (calculated, gas phase, 298.15 K, ±0.02 eV)**

{"bond": "C-C", "radicals_formed": "[CH3] + O=[C]Oc1nc(C=O)c[nH]1", "bond_dissociation_enthalpy_ev": 4.217}
{"bond": "C-O", "radicals_formed": "C[C]=O + [O]c1nc(C=O)c[nH]1", "bond_dissociation_enthalpy_ev": 2.912}
{"bond": "C-O", "radicals_formed": "CC([O])=O + O=Cc1c[nH][c]n1", "bond_dissociation_enthalpy_ev": 4.615}
{"bond": "C-C", "radicals_formed": "CC(=O)Oc1n[c]c[nH]1 + [CH]=O", "bond_dissociation_enthalpy_ev": 4.583}
{"bond": "C-H", "radicals_formed": "[CH2]C(=O)Oc1nc(C=O)c[nH]1 + [H]", "bond_dissociation_enthalpy_ev": 4.255}
{"bond": "C-H", "radicals_formed": "CC(=O)Oc1nc([C]=O)c[nH]1 + [H]", "bond_dissociation_enthalpy_ev": 3.994}
{"bond": "C-H", "radicals_formed": "CC(=O)Oc1nc(C=O)[c][nH]1 + [H]", "bond_dissociation_enthalpy_ev": 5.283}
{"bond": "N-H", "radicals_formed": "CC(=O)OC1=NC(C=O)=C[N]1 + [H]", "bond_dissociation_enthalpy_ev": 4.156}